Conformers (calculated, isolated molecules, atoms numbered as in the SMILES, hydrogens last, ±0.004 eV)

**NC(=O)c1ccc(Oc2nnns2)cc1COCO**

{"conformer": "1", "shape": "H20-N1-C2-O3 168°; N1-C2-C4-C5 121°; C6-C7-O8-C9 -116°; C7-O8-C9-N10 3°; C14-C15-C16-O17 -49°; hydrogen bond N1-H···O19 2.06 Å", "relative_energy_ev": 0.000}
{"conformer": "2", "shape": "H20-N1-C2-O3 172°; N1-C2-C4-C5 -51°; C6-C7-O8-C9 -117°; C7-O8-C9-N10 -175°; C14-C15-C16-O17 -59°; hydrogen bond O19-H···O3 1.88 Å", "relative_energy_ev": 0.007}
{"conformer": "3", "shape": "H20-N1-C2-O3 12°; N1-C2-C4-C5 -90°; C6-C7-O8-C9 126°; C7-O8-C9-N10 -5°; C14-C15-C16-O17 -165°; hydrogen bond O19-H···O3 1.91 Å", "relative_energy_ev": 0.051}
{"conformer": "4", "shape": "H20-N1-C2-O3 2°; N1-C2-C4-C5 -49°; C6-C7-O8-C9 -140°; C7-O8-C9-N10 10°; C14-C15-C16-O17 -61°; hydrogen bond O19-H···O3 1.87 Å", "relative_energy_ev": 0.057}
{"conformer": "5", "shape": "H20-N1-C2-O3 -163°; N1-C2-C4-C5 49°; C6-C7-O8-C9 -53°; C7-O8-C9-N10 -4°; C14-C15-C16-O17 -119°; hydrogen bond O19-H···O3 1.93 Å", "relative_energy_ev": 0.059}

**COC/C=C/N(C)CCCl**

{"conformer": "1", "shape": "C1-O2-C3-C4 176°; O2-C3-C4-C5 117°; C4-C5-N6-C7 7°; C5-N6-C8-C9 -74°; N6-C8-C9-Cl10 179°", "relative_energy_ev": 0.000}
{"conformer": "2", "shape": "C1-O2-C3-C4 70°; O2-C3-C4-C5 -112°; C4-C5-N6-C7 4°; C5-N6-C8-C9 -69°; N6-C8-C9-Cl10 -70°", "relative_energy_ev": 0.015}
{"conformer": "3", "shape": "C1-O2-C3-C4 69°; O2-C3-C4-C5 -113°; C4-C5-N6-C7 157°; C5-N6-C8-C9 75°; N6-C8-C9-Cl10 -178°", "relative_energy_ev": 0.028}
{"conformer": "4", "shape": "C1-O2-C3-C4 -177°; O2-C3-C4-C5 9°; C4-C5-N6-C7 8°; C5-N6-C8-C9 -74°; N6-C8-C9-Cl10 -180°", "relative_energy_ev": 0.031}
{"conformer": "5", "shape": "C1-O2-C3-C4 -177°; O2-C3-C4-C5 -110°; C4-C5-N6-C7 3°; C5-N6-C8-C9 -70°; N6-C8-C9-Cl10 -70°", "relative_energy_ev": 0.034}

**COC/C=C\N(C)CCCl**

{"conformer": "1", "shape": "C1-O2-C3-C4 63°; O2-C3-C4-C5 77°; C4-C5-N6-C7 3°; C5-N6-C8-C9 -82°; N6-C8-C9-Cl10 -179°", "relative_energy_ev": 0.000}
{"conformer": "2", "shape": "C1-O2-C3-C4 -177°; O2-C3-C4-C5 81°; C4-C5-N6-C7 -176°; C5-N6-C8-C9 -67°; N6-C8-C9-Cl10 -180°", "relative_energy_ev": 0.003}
{"conformer": "3", "shape": "C1-O2-C3-C4 -177°; O2-C3-C4-C5 -101°; C4-C5-N6-C7 158°; C5-N6-C8-C9 69°; N6-C8-C9-Cl10 -174°", "relative_energy_ev": 0.020}

**Nc1ccc(CC[N+](=O)[O-])cc1**

{"conformer": "1", "shape": "H13-N1-C2-C3 27°; C4-C5-C6-C7 -92°; C5-C6-C7-N8 63°; C6-C7-N8-O9 -130°", "relative_energy_ev": 0.000}
{"conformer": "2", "shape": "H13-N1-C2-C3 -157°; C4-C5-C6-C7 -82°; C5-C6-C7-N8 -62°; C6-C7-N8-O9 -53°", "relative_energy_ev": 0.007}
{"conformer": "3", "shape": "H13-N1-C2-C3 -155°; C4-C5-C6-C7 -86°; C5-C6-C7-N8 178°; C6-C7-N8-O9 -77°", "relative_energy_ev": 0.014}
{"conformer": "4", "shape": "H13-N1-C2-C3 157°; C4-C5-C6-C7 -90°; C5-C6-C7-N8 180°; C6-C7-N8-O9 -88°", "relative_energy_ev": 0.014}

**CO[C@]1(O)CCC[C@H](S(N)(=O)=O)N1**

{"conformer": "1", "shape": "C1-O2-C3-O4 -57°; O2-C3-O4-H17 -69°; C7-C8-S9-N10 175°; C8-S9-N10-H25 55°; O2 on C3 equatorial; O4 on C3 axial; S9 on C8 equatorial", "relative_energy_ev": 0.000}
{"conformer": "2", "shape": "C1-O2-C3-O4 -51°; O2-C3-O4-H17 81°; C7-C8-S9-N10 -74°; C8-S9-N10-H25 -117°; O2 on C3 equatorial; O4 on C3 axial; S9 on C8 equatorial", "relative_energy_ev": 0.054}
{"conformer": "3", "shape": "C1-O2-C3-O4 -52°; O2-C3-O4-H17 80°; C7-C8-S9-N10 52°; C8-S9-N10-H25 -111°; O2 on C3 equatorial; O4 on C3 axial; S9 on C8 equatorial", "relative_energy_ev": 0.070}
{"conformer": "4", "shape": "C1-O2-C3-O4 63°; O2-C3-O4-H17 54°; C7-C8-S9-N10 72°; C8-S9-N10-H25 -123°; O2 on C3 equatorial; O4 on C3 axial; S9 on C8 equatorial", "relative_energy_ev": 0.092}
{"conformer": "5", "shape": "C1-O2-C3-O4 -56°; O2-C3-O4-H17 -68°; C7-C8-S9-N10 -75°; C8-S9-N10-H25 120°; O2 on C3 equatorial; O4 on C3 axial; S9 on C8 equatorial", "relative_energy_ev": 0.121}

**CO[C@]1(O)CCC[C@@H](S(N)(=O)=O)N1**

{"conformer": "1", "shape": "C1-O2-C3-O4 65°; O2-C3-O4-H17 62°; C7-C8-S9-N10 -175°; C8-S9-N10-H25 -55°; O2 on C3 axial; O4 on C3 equatorial; S9 on C8 equatorial", "relative_energy_ev": 0.000}
{"conformer": "2", "shape": "C1-O2-C3-O4 -63°; O2-C3-O4-H17 -53°; C7-C8-S9-N10 55°; C8-S9-N10-H25 101°; O2 on C3 axial; O4 on C3 equatorial; S9 on C8 equatorial", "relative_energy_ev": 0.023}
{"conformer": "3", "shape": "C1-O2-C3-O4 66°; O2-C3-O4-H17 62°; C7-C8-S9-N10 -169°; C8-S9-N10-H25 129°; O2 on C3 axial; O4 on C3 equatorial; S9 on C8 equatorial", "relative_energy_ev": 0.043}
{"conformer": "4", "shape": "C1-O2-C3-O4 61°; O2-C3-O4-H17 166°; C7-C8-S9-N10 57°; C8-S9-N10-H25 105°; O2 on C3 axial; O4 on C3 equatorial; S9 on C8 equatorial", "relative_energy_ev": 0.063}
{"conformer": "5", "shape": "C1-O2-C3-O4 61°; O2-C3-O4-H17 166°; C7-C8-S9-N10 173°; C8-S9-N10-H25 114°; O2 on C3 axial; O4 on C3 equatorial; S9 on C8 equatorial", "relative_energy_ev": 0.094}